## Bond lengths and angles of O=S1(=O)CCC=C1c1ccncc1, calculated (gas phase, atoms numbered as in the SMILES, hydrogens last)

| bond | length (Å) |
| --- | --- |
| O1=S2 | 1.436 |
| S2=O3 | 1.432 |
| S2-C4 | 1.788 |
| C4-C5 | 1.528 |
| C5-C6 | 1.505 |
| C6=C7 | 1.335 |
| C7-C8 | 1.466 |
| C8:C9 | 1.395 |
| C9:C10 | 1.387 |
| C10:N11 | 1.336 |
| N11:C12 | 1.334 |
| C12:C13 | 1.390 |
| C7-S2 | 1.773 |
| C13:C8 | 1.394 |

| angle | value (degrees) |
| --- | --- |
| O1-S2-O3 | 119.2 |
| O1-S2-C4 | 109.9 |
| O1-S2-C7 | 108.9 |
| O3-S2-C4 | 110.8 |
| O3-S2-C7 | 110.9 |
| C4-S2-C7 | 94.3 |
| S2-C4-C5 | 106.0 |
| C4-C5-C6 | 107.5 |
| C5-C6-C7 | 117.2 |
| C6-C7-C8 | 129.0 |
| C6-C7-S2 | 110.1 |
| C8-C7-S2 | 120.9 |
| C7-C8-C9 | 120.8 |
| C7-C8-C13 | 121.5 |